# Computed bond strengths (gas phase, 298.15 K, machine-learned potential, ±0.6 kcal/mol)

## CCCC(=N)N

{"bond": "C-C", "radicals_formed": "[CH2]C (ethyl radical) + [CH2]C(=N)N", "bond_dissociation_enthalpy_kcal_per_mol": 82.2}
{"bond": "C-C", "radicals_formed": "[CH3] (methyl radical) + [CH2]CC(=N)N", "bond_dissociation_enthalpy_kcal_per_mol": 89.6}
{"bond": "C-C", "radicals_formed": "[CH2]CC + N=[C]N", "bond_dissociation_enthalpy_kcal_per_mol": 89.7}
{"bond": "C-H", "radicals_formed": "CC[CH]C(=N)N + [H] (hydrogen atom)", "bond_dissociation_enthalpy_kcal_per_mol": 92.2}
{"bond": "N-H", "radicals_formed": "CCCC(=[N])N + [H] (hydrogen atom)", "bond_dissociation_enthalpy_kcal_per_mol": 95.9}
{"bond": "C-N", "radicals_formed": "CCC[C]=N + [NH2] (amino radical)", "bond_dissociation_enthalpy_kcal_per_mol": 96.3}
{"bond": "C-H", "radicals_formed": "C[CH]CC(=N)N + [H] (hydrogen atom)", "bond_dissociation_enthalpy_kcal_per_mol": 98.8}
{"bond": "N-H", "radicals_formed": "CCCC([NH])=N + [H] (hydrogen atom)", "bond_dissociation_enthalpy_kcal_per_mol": 100.8}
{"bond": "C-H", "radicals_formed": "[CH2]CCC(=N)N + [H] (hydrogen atom)", "bond_dissociation_enthalpy_kcal_per_mol": 101.7}

## NS(=O)(=O)c1cccc(OC(=O)C=Cc2nc[nH]n2)c1

{"bond": "N-S", "radicals_formed": "[NH2] (amino radical) + O=C(C=Cc1nc[nH]n1)Oc1cccc([S](=O)=O)c1", "bond_dissociation_enthalpy_kcal_per_mol": 76.6}
{"bond": "C-O", "radicals_formed": "NS(=O)(=O)c1cccc([O])c1 + O=[C]C=Cc1nc[nH]n1", "bond_dissociation_enthalpy_kcal_per_mol": 77.7}
{"bond": "C-S", "radicals_formed": "N[S](=O)=O + O=C(C=Cc1nc[nH]n1)Oc1c[c]ccc1", "bond_dissociation_enthalpy_kcal_per_mol": 84.6}
{"bond": "C-O", "radicals_formed": "NS(=O)(=O)c1c[c]ccc1 + [O]C(=O)C=Cc1nc[nH]n1", "bond_dissociation_enthalpy_kcal_per_mol": 101.0}
{"bond": "N-H", "radicals_formed": "NS(=O)(=O)c1cccc(OC(=O)C=CC2=N[N]C=N2)c1 + [H] (hydrogen atom)", "bond_dissociation_enthalpy_kcal_per_mol": 103.5}
{"bond": "N-H", "radicals_formed": "[NH]S(=O)(=O)c1cccc(OC(=O)C=Cc2nc[nH]n2)c1 + [H] (hydrogen atom)", "bond_dissociation_enthalpy_kcal_per_mol": 106.2}
{"bond": "C-C", "radicals_formed": "NS(=O)(=O)c1cccc(O[C]=O)c1 + [CH]=Cc1nc[nH]n1", "bond_dissociation_enthalpy_kcal_per_mol": 107.4}
{"bond": "C-H", "radicals_formed": "NS(=O)(=O)c1cccc(OC(=O)C=[C]c2nc[nH]n2)c1 + [H] (hydrogen atom)", "bond_dissociation_enthalpy_kcal_per_mol": 111.3}
{"bond": "C-H", "radicals_formed": "NS(=O)(=O)c1cccc(OC(=O)[C]=Cc2nc[nH]n2)c1 + [H] (hydrogen atom)", "bond_dissociation_enthalpy_kcal_per_mol": 112.8}
{"bond": "C-H", "radicals_formed": "NS(=O)(=O)c1c[c]cc(OC(=O)C=Cc2nc[nH]n2)c1 + [H] (hydrogen atom)", "bond_dissociation_enthalpy_kcal_per_mol": 113.4}
{"bond": "C-H", "radicals_formed": "NS(=O)(=O)c1cc[c]c(OC(=O)C=Cc2nc[nH]n2)c1 + [H] (hydrogen atom)", "bond_dissociation_enthalpy_kcal_per_mol": 114.0}
{"bond": "C-H", "radicals_formed": "NS(=O)(=O)c1[c]c(OC(=O)C=Cc2nc[nH]n2)ccc1 + [H] (hydrogen atom)", "bond_dissociation_enthalpy_kcal_per_mol": 114.9}
{"bond": "C-H", "radicals_formed": "NS(=O)(=O)c1[c]ccc(OC(=O)C=Cc2nc[nH]n2)c1 + [H] (hydrogen atom)", "bond_dissociation_enthalpy_kcal_per_mol": 115.2}
{"bond": "C-H", "radicals_formed": "NS(=O)(=O)c1cccc(OC(=O)C=Cc2n[c][nH]n2)c1 + [H] (hydrogen atom)", "bond_dissociation_enthalpy_kcal_per_mol": 118.4}
{"bond": "C-C", "radicals_formed": "[CH]=CC(=O)Oc1cccc(S(N)(=O)=O)c1 + [c]1nc[nH]n1", "bond_dissociation_enthalpy_kcal_per_mol": 127.3}

## COC(=O)c1nc2ccc(Cl)cc2[nH]1

{"bond": "C-O", "radicals_formed": "[CH3] (methyl radical) + [O]C(=O)c1nc2ccc(Cl)cc2[nH]1", "bond_dissociation_enthalpy_kcal_per_mol": 90.7}
{"bond": "C-Cl", "radicals_formed": "COC(=O)c1nc2cc[c]cc2[nH]1 + [Cl] (chlorine atom)", "bond_dissociation_enthalpy_kcal_per_mol": 96.9}
{"bond": "C-H", "radicals_formed": "[CH2]OC(=O)c1nc2ccc(Cl)cc2[nH]1 + [H] (hydrogen atom)", "bond_dissociation_enthalpy_kcal_per_mol": 99.5}
{"bond": "C-O", "radicals_formed": "C[O] (methoxy radical) + O=[C]c1nc2ccc(Cl)cc2[nH]1", "bond_dissociation_enthalpy_kcal_per_mol": 102.2}
{"bond": "N-H", "radicals_formed": "COC(=O)C1=Nc2ccc(Cl)cc2[N]1 + [H] (hydrogen atom)", "bond_dissociation_enthalpy_kcal_per_mol": 104.2}
{"bond": "C-C", "radicals_formed": "CO[C]=O + Clc1ccc2n[c][nH]c2c1", "bond_dissociation_enthalpy_kcal_per_mol": 110.3}
{"bond": "C-H", "radicals_formed": "COC(=O)c1nc2c[c]c(Cl)cc2[nH]1 + [H] (hydrogen atom)", "bond_dissociation_enthalpy_kcal_per_mol": 114.9}
{"bond": "C-H", "radicals_formed": "COC(=O)c1nc2[c]cc(Cl)cc2[nH]1 + [H] (hydrogen atom)", "bond_dissociation_enthalpy_kcal_per_mol": 115.1}
{"bond": "C-H", "radicals_formed": "COC(=O)c1nc2ccc(Cl)[c]c2[nH]1 + [H] (hydrogen atom)", "bond_dissociation_enthalpy_kcal_per_mol": 115.6}

## O=C1OC(Br)CC1O

{"bond": "C-Br", "radicals_formed": "O=C1O[CH]CC1O + [Br] (bromine atom)", "bond_dissociation_enthalpy_kcal_per_mol": 68.4}
{"bond": "C-H", "radicals_formed": "O=C1OC(Br)C[C]1O + [H] (hydrogen atom)", "bond_dissociation_enthalpy_kcal_per_mol": 85.1}
{"bond": "C-O", "radicals_formed": "O=C1[CH]CC(Br)O1 + [OH] (hydroxyl radical)", "bond_dissociation_enthalpy_kcal_per_mol": 89.4}
{"bond": "C-H", "radicals_formed": "O=C1O[C](Br)CC1O + [H] (hydrogen atom)", "bond_dissociation_enthalpy_kcal_per_mol": 98.6}
{"bond": "C-H", "radicals_formed": "O=C1OC(Br)[CH]C1O + [H] (hydrogen atom)", "bond_dissociation_enthalpy_kcal_per_mol": 99.9}
{"bond": "O-H", "radicals_formed": "[O]C1CC(Br)OC1=O + [H] (hydrogen atom)", "bond_dissociation_enthalpy_kcal_per_mol": 109.4}

## C=CC(N)OCC=COC

{"bond": "C-O", "radicals_formed": "C=CC(N)OCC=C[O] + [CH3] (methyl radical)", "bond_dissociation_enthalpy_kcal_per_mol": 61.7}
{"bond": "C-O", "radicals_formed": "C=C[CH]N + COC=CC[O]", "bond_dissociation_enthalpy_kcal_per_mol": 69.7}
{"bond": "C-O", "radicals_formed": "C=CC(N)[O] + [CH2]C=COC", "bond_dissociation_enthalpy_kcal_per_mol": 70.9}
{"bond": "C-N", "radicals_formed": "C=C[CH]OCC=COC + [NH2] (amino radical)", "bond_dissociation_enthalpy_kcal_per_mol": 72.7}
{"bond": "C-H", "radicals_formed": "C=C[C](N)OCC=COC + [H] (hydrogen atom)", "bond_dissociation_enthalpy_kcal_per_mol": 80.8}
{"bond": "C-H", "radicals_formed": "C=CC(N)O[CH]C=COC + [H] (hydrogen atom)", "bond_dissociation_enthalpy_kcal_per_mol": 82.6}
{"bond": "C-C", "radicals_formed": "[CH]=C (vinyl radical) + COC=CCO[CH]N", "bond_dissociation_enthalpy_kcal_per_mol": 96.8}
{"bond": "C-C", "radicals_formed": "[CH2]OC(N)C=C + [CH]=COC", "bond_dissociation_enthalpy_kcal_per_mol": 98.2}
{"bond": "C-H", "radicals_formed": "[CH2]OC=CCOC(N)C=C + [H] (hydrogen atom)", "bond_dissociation_enthalpy_kcal_per_mol": 99.1}
{"bond": "C-O", "radicals_formed": "[CH]=CCOC(N)C=C + C[O] (methoxy radical)", "bond_dissociation_enthalpy_kcal_per_mol": 101.1}
{"bond": "N-H", "radicals_formed": "C=CC([NH])OCC=COC + [H] (hydrogen atom)", "bond_dissociation_enthalpy_kcal_per_mol": 102.1}
{"bond": "C-H", "radicals_formed": "C=CC(N)OCC=[C]OC + [H] (hydrogen atom)", "bond_dissociation_enthalpy_kcal_per_mol": 109.2}
{"bond": "C-H", "radicals_formed": "C=[C]C(N)OCC=COC + [H] (hydrogen atom)", "bond_dissociation_enthalpy_kcal_per_mol": 109.4}
{"bond": "C-H", "radicals_formed": "C=CC(N)OC[C]=COC + [H] (hydrogen atom)", "bond_dissociation_enthalpy_kcal_per_mol": 111.3}
{"bond": "C-H", "radicals_formed": "[CH]=CC(N)OCC=COC + [H] (hydrogen atom)", "bond_dissociation_enthalpy_kcal_per_mol": 111.5}

## C=CCCC(C=C)c1ccc(C#N)cc1

{"bond": "C-C", "radicals_formed": "[CH2]CC=C + C=C[CH]c1ccc(C#N)cc1", "bond_dissociation_enthalpy_kcal_per_mol": 67.6}
{"bond": "C-C", "radicals_formed": "[CH2]C=C (allyl radical) + [CH2]C(C=C)c1ccc(C#N)cc1", "bond_dissociation_enthalpy_kcal_per_mol": 76.3}
{"bond": "C-H", "radicals_formed": "C=CCC[C](C=C)c1ccc(C#N)cc1 + [H] (hydrogen atom)", "bond_dissociation_enthalpy_kcal_per_mol": 79.1}
{"bond": "C-H", "radicals_formed": "C=C[CH]CC(C=C)c1ccc(C#N)cc1 + [H] (hydrogen atom)", "bond_dissociation_enthalpy_kcal_per_mol": 86.4}
{"bond": "C-C", "radicals_formed": "C=CCC[CH]c1ccc(C#N)cc1 + [CH]=C (vinyl radical)", "bond_dissociation_enthalpy_kcal_per_mol": 87.6}
{"bond": "C-C", "radicals_formed": "C=C[CH]CCC=C + N#Cc1cc[c]cc1", "bond_dissociation_enthalpy_kcal_per_mol": 89.4}
{"bond": "C-H", "radicals_formed": "C=CC[CH]C(C=C)c1ccc(C#N)cc1 + [H] (hydrogen atom)", "bond_dissociation_enthalpy_kcal_per_mol": 99.8}
{"bond": "C-C", "radicals_formed": "[CH]=C (vinyl radical) + [CH2]CC(C=C)c1ccc(C#N)cc1", "bond_dissociation_enthalpy_kcal_per_mol": 101.5}
{"bond": "C-H", "radicals_formed": "C=[C]C(CCC=C)c1ccc(C#N)cc1 + [H] (hydrogen atom)", "bond_dissociation_enthalpy_kcal_per_mol": 107.7}
{"bond": "C-H", "radicals_formed": "C=[C]CCC(C=C)c1ccc(C#N)cc1 + [H] (hydrogen atom)", "bond_dissociation_enthalpy_kcal_per_mol": 107.8}
{"bond": "C-H", "radicals_formed": "[CH]=CC(CCC=C)c1ccc(C#N)cc1 + [H] (hydrogen atom)", "bond_dissociation_enthalpy_kcal_per_mol": 110.7}
{"bond": "C-H", "radicals_formed": "[CH]=CCCC(C=C)c1ccc(C#N)cc1 + [H] (hydrogen atom)", "bond_dissociation_enthalpy_kcal_per_mol": 111.2}
{"bond": "C-H", "radicals_formed": "C=CCCC(C=C)c1[c]cc(C#N)cc1 + [H] (hydrogen atom)", "bond_dissociation_enthalpy_kcal_per_mol": 113.0}
{"bond": "C-H", "radicals_formed": "C=CCCC(C=C)c1c[c]c(C#N)cc1 + [H] (hydrogen atom)", "bond_dissociation_enthalpy_kcal_per_mol": 114.2}
{"bond": "C-C", "radicals_formed": "C=CCCC(C=C)c1cc[c]cc1 + [C]#N", "bond_dissociation_enthalpy_kcal_per_mol": 134.4}

## CN(C)c1cccc(OCCN)c1

{"bond": "C-O", "radicals_formed": "CN(C)c1cccc([O])c1 + [CH2]CN", "bond_dissociation_enthalpy_kcal_per_mol": 67.6}
{"bond": "C-N", "radicals_formed": "[CH3] (methyl radical) + C[N]c1cccc(OCCN)c1", "bond_dissociation_enthalpy_kcal_per_mol": 69.5}
{"bond": "C-C", "radicals_formed": "[CH2]Oc1cccc(N(C)C)c1 + [CH2]N", "bond_dissociation_enthalpy_kcal_per_mol": 81.5}
{"bond": "C-N", "radicals_formed": "[CH2]COc1cccc(N(C)C)c1 + [NH2] (amino radical)", "bond_dissociation_enthalpy_kcal_per_mol": 87.2}
{"bond": "C-H", "radicals_formed": "[CH2]N(C)c1cccc(OCCN)c1 + [H] (hydrogen atom)", "bond_dissociation_enthalpy_kcal_per_mol": 90.2}
{"bond": "C-H", "radicals_formed": "CN(C)c1cccc(OC[CH]N)c1 + [H] (hydrogen atom)", "bond_dissociation_enthalpy_kcal_per_mol": 92.2}
{"bond": "C-N", "radicals_formed": "C[N]C + NCCOc1c[c]ccc1", "bond_dissociation_enthalpy_kcal_per_mol": 94.4}
{"bond": "C-H", "radicals_formed": "CN(C)c1cccc(O[CH]CN)c1 + [H] (hydrogen atom)", "bond_dissociation_enthalpy_kcal_per_mol": 96.5}
{"bond": "N-H", "radicals_formed": "CN(C)c1cccc(OCC[NH])c1 + [H] (hydrogen atom)", "bond_dissociation_enthalpy_kcal_per_mol": 100.7}
{"bond": "C-O", "radicals_formed": "CN(C)c1c[c]ccc1 + NCC[O]", "bond_dissociation_enthalpy_kcal_per_mol": 101.9}
{"bond": "C-H", "radicals_formed": "CN(C)c1[c]c(OCCN)ccc1 + [H] (hydrogen atom)", "bond_dissociation_enthalpy_kcal_per_mol": 111.5}
{"bond": "C-H", "radicals_formed": "CN(C)c1c[c]cc(OCCN)c1 + [H] (hydrogen atom)", "bond_dissociation_enthalpy_kcal_per_mol": 112.1}
{"bond": "C-H", "radicals_formed": "CN(C)c1[c]ccc(OCCN)c1 + [H] (hydrogen atom)", "bond_dissociation_enthalpy_kcal_per_mol": 112.1}
{"bond": "C-H", "radicals_formed": "CN(C)c1cc[c]c(OCCN)c1 + [H] (hydrogen atom)", "bond_dissociation_enthalpy_kcal_per_mol": 113.7}

## CSc1cccc(CCC#N)c1

{"bond": "C-S", "radicals_formed": "[CH3] (methyl radical) + N#CCCc1cccc([S])c1", "bond_dissociation_enthalpy_kcal_per_mol": 67.5}
{"bond": "C-C", "radicals_formed": "[CH2]c1cccc(SC)c1 + [CH2]C#N", "bond_dissociation_enthalpy_kcal_per_mol": 71.1}
{"bond": "C-S", "radicals_formed": "C[S] + N#CCCc1c[c]ccc1", "bond_dissociation_enthalpy_kcal_per_mol": 86.5}
{"bond": "C-H", "radicals_formed": "CSc1cccc([CH]CC#N)c1 + [H] (hydrogen atom)", "bond_dissociation_enthalpy_kcal_per_mol": 89.0}
{"bond": "C-H", "radicals_formed": "CSc1cccc(C[CH]C#N)c1 + [H] (hydrogen atom)", "bond_dissociation_enthalpy_kcal_per_mol": 93.3}
{"bond": "C-H", "radicals_formed": "[CH2]Sc1cccc(CCC#N)c1 + [H] (hydrogen atom)", "bond_dissociation_enthalpy_kcal_per_mol": 94.1}
{"bond": "C-C", "radicals_formed": "CSc1c[c]ccc1 + [CH2]CC#N", "bond_dissociation_enthalpy_kcal_per_mol": 103.8}
{"bond": "C-H", "radicals_formed": "CSc1[c]ccc(CCC#N)c1 + [H] (hydrogen atom)", "bond_dissociation_enthalpy_kcal_per_mol": 112.5}
{"bond": "C-H", "radicals_formed": "CSc1c[c]cc(CCC#N)c1 + [H] (hydrogen atom)", "bond_dissociation_enthalpy_kcal_per_mol": 112.6}
{"bond": "C-H", "radicals_formed": "CSc1cc[c]c(CCC#N)c1 + [H] (hydrogen atom)", "bond_dissociation_enthalpy_kcal_per_mol": 112.9}
{"bond": "C-H", "radicals_formed": "CSc1[c]c(CCC#N)ccc1 + [H] (hydrogen atom)", "bond_dissociation_enthalpy_kcal_per_mol": 113.1}
{"bond": "C-C", "radicals_formed": "[CH2]Cc1cccc(SC)c1 + [C]#N", "bond_dissociation_enthalpy_kcal_per_mol": 121.2}